Calculated conformers (isolated molecules, atoms numbered as in the SMILES, hydrogens last, ±0.004 eV):

C=C/C=C(/CO)C(=O)CC#N

conformer	shape	relative energy (eV)
1	C1-C2-C3-C4 179°; C3-C4-C5-O6 126°; C4-C5-O6-H18 177°; C3-C4-C7-O8 -26°; C4-C7-C9-C10 -56°	0.000
2	C1-C2-C3-C4 -180°; C3-C4-C5-O6 -115°; C4-C5-O6-H18 54°; C3-C4-C7-O8 -39°; C4-C7-C9-C10 -63°	0.010
3	C1-C2-C3-C4 -178°; C3-C4-C5-O6 -56°; C4-C5-O6-H18 -70°; C3-C4-C7-O8 -33°; C4-C7-C9-C10 -36°; hydrogen bond O6-H···N11 2.26 Å	0.027
4	C1-C2-C3-C4 179°; C3-C4-C5-O6 -113°; C4-C5-O6-H18 -70°; C3-C4-C7-O8 175°; C4-C7-C9-C10 -174°; hydrogen bond O6-H···O8 2.19 Å	0.062
5	C1-C2-C3-C4 -50°; C3-C4-C5-O6 -105°; C4-C5-O6-H18 -61°; C3-C4-C7-O8 147°; C4-C7-C9-C10 -27°; hydrogen bond O6-H···O8 2.17 Å	0.102

C=C/C=C(\CO)C(=O)CC#N

conformer	shape	relative energy (eV)
1	C1-C2-C3-C4 -179°; C3-C4-C5-O6 116°; C4-C5-O6-H18 67°; C3-C4-C7-O8 -178°; C4-C7-C9-C10 -67°; hydrogen bond O6-H···O8 2.20 Å	0.000
2	C1-C2-C3-C4 -179°; C3-C4-C5-O6 -114°; C4-C5-O6-H18 -69°; C3-C4-C7-O8 177°; C4-C7-C9-C10 -177°; hydrogen bond O6-H···O8 2.21 Å	0.023
3	C1-C2-C3-C4 -179°; C3-C4-C5-O6 -66°; C4-C5-O6-H18 -72°; C3-C4-C7-O8 -18°; C4-C7-C9-C10 -46°; hydrogen bond O6-H···N11 2.25 Å	0.049
4	C1-C2-C3-C4 179°; C3-C4-C5-O6 119°; C4-C5-O6-H18 -63°; C3-C4-C7-O8 -16°; C4-C7-C9-C10 -64°	0.050
5	C1-C2-C3-C4 -39°; C3-C4-C5-O6 97°; C4-C5-O6-H18 70°; C3-C4-C7-O8 -164°; C4-C7-C9-C10 57°	0.094

C(=C/c1nccc2c1CCCCCC2)/c1ccccc1

conformer	shape	relative energy (eV)
1	C1-C2-C3-N4 -101°; C2-C1-C15-C16 32°	0.000
2	C1-C2-C3-N4 -92°; C2-C1-C15-C16 -150°	0.017
3	C1-C2-C3-N4 -92°; C2-C1-C15-C16 -152°	0.017
4	C1-C2-C3-N4 -57°; C2-C1-C15-C16 -27°	0.040

CC(=O)/C(=C(/C=N/O)n1nnnc1C(C)(C)C)n1nnnc1C#N

conformer	shape	relative energy (eV)
1	C1-C2-C4-C5 -5°; C4-C5-C6-N7 -179°; C6-N7-O8-H29 -177°; C4-C5-N9-N10 84°; N12-C13-C14-C15 -162°	0.000
2	C1-C2-C4-C5 20°; C4-C5-C6-N7 -175°; C6-N7-O8-H29 178°; C4-C5-N9-N10 -93°; N12-C13-C14-C15 -78°	0.000
3	C1-C2-C4-C5 18°; C4-C5-C6-N7 19°; C6-N7-O8-H29 179°; C4-C5-N9-N10 -103°; N12-C13-C14-C15 -9°	0.081
4	C1-C2-C4-C5 144°; C4-C5-C6-N7 -38°; C6-N7-O8-H29 180°; C4-C5-N9-N10 -60°; N12-C13-C14-C15 17°	0.089
5	C1-C2-C4-C5 -152°; C4-C5-C6-N7 24°; C6-N7-O8-H29 179°; C4-C5-N9-N10 84°; N12-C13-C14-C15 67°	0.123

CC(=O)/C(=C(/C=N\O)n1nnnc1C(C)(C)C)n1nnnc1C#N

conformer	shape	relative energy (eV)
1	C1-C2-C4-C5 -140°; C4-C5-C6-N7 47°; C6-N7-O8-H29 177°; C4-C5-N9-N10 58°; N12-C13-C14-C15 -138°	0.000
2	C1-C2-C4-C5 -40°; C4-C5-C6-N7 -50°; C6-N7-O8-H29 -179°; C4-C5-N9-N10 -52°; N12-C13-C14-C15 16°	0.021
3	C1-C2-C4-C5 23°; C4-C5-C6-N7 -175°; C6-N7-O8-H29 -177°; C4-C5-N9-N10 -102°; N12-C13-C14-C15 105°	0.039
4	C1-C2-C4-C5 37°; C4-C5-C6-N7 -161°; C6-N7-O8-H29 -177°; C4-C5-N9-N10 -105°; N12-C13-C14-C15 -168°	0.059

CC(=O)/C(=C(\C=N/O)n1nnnc1C(C)(C)C)n1nnnc1C#N

conformer	shape	relative energy (eV)
1	C1-C2-C4-C5 170°; C4-C5-C6-N7 144°; C6-N7-O8-H29 -178°; C4-C5-N9-N10 -61°; N12-C13-C14-C15 149°	0.000
2	C1-C2-C4-C5 -39°; C4-C5-C6-N7 -47°; C6-N7-O8-H29 -175°; C4-C5-N9-N10 -59°; N12-C13-C14-C15 -98°	0.038
3	C1-C2-C4-C5 161°; C4-C5-C6-N7 133°; C6-N7-O8-H29 -179°; C4-C5-N9-N10 -52°; N12-C13-C14-C15 155°	0.046
4	C1-C2-C4-C5 -41°; C4-C5-C6-N7 142°; C6-N7-O8-H29 -180°; C4-C5-N9-N10 -61°; N12-C13-C14-C15 29°	0.118